Computed geometry of C(#C[C@]12CCC[C@@H]1SCSC2)[C@@H]1CCCCS1, C14H20S3 (isolated molecules, Å, at the energy minimum)

Rotational constants (GHz): 0.506, 0.282, 0.245

37
C14H20S3
H 1.989 -2.009 -1.757
S 2.131 1.483 -1.309
C 0.357 -0.640 -1.709
H -0.516 3.685 2.293
C -0.704 -2.828 -1.813
H 3.774 0.718 0.195
H 3.763 -0.280 -1.266
C -0.985 2.710 2.421
C -1.987 2.487 1.282
H -1.283 -1.116 -3.084
H 0.095 -0.546 2.525
H 0.276 -1.840 -3.493
H 0.859 -3.755 -0.544
C -2.289 0.997 1.007
S -2.242 0.034 2.551
C -1.392 0.414 0.014
H -0.631 -3.738 -2.406
H -0.174 -2.598 0.292
H -1.515 2.733 3.375
H -1.605 2.925 0.359
H -0.438 0.203 4.035
S 2.206 -1.045 0.393
C -0.481 0.274 2.948
H -2.925 2.987 1.522
H -1.716 -2.773 -1.419
H 0.513 1.114 -2.970
C 3.133 0.208 -0.521
C 1.268 -1.669 -1.005
C -0.591 -0.046 -0.765
C 0.323 -2.814 -0.653
H 0.516 1.492 1.477
C 1.170 0.435 -2.427
C -0.393 -1.584 -2.668
H 0.887 1.910 3.139
H -3.316 0.893 0.656
H 1.843 -0.040 -3.144
C 0.078 1.619 2.468